Computed conformers (isolated molecules, atoms numbered as in the SMILES, hydrogens last, ±0.4 kJ/mol)

**O/N=C/c1nc(CCc2cnncn2)n[nH]1**

{"conformer": "1", "shape": "H17-O1-N2-C3 180°; N2-C3-C4-N5 180°; N5-C6-C7-C8 -54°; C6-C7-C8-C9 -61°; C7-C8-C9-C10 100°", "relative_energy_kj_per_mol": 0.00}
{"conformer": "2", "shape": "H17-O1-N2-C3 180°; N2-C3-C4-N5 180°; N5-C6-C7-C8 -50°; C6-C7-C8-C9 -60°; C7-C8-C9-C10 101°", "relative_energy_kj_per_mol": 0.03}
{"conformer": "3", "shape": "H17-O1-N2-C3 -179°; N2-C3-C4-N5 -179°; N5-C6-C7-C8 170°; C6-C7-C8-C9 -66°; C7-C8-C9-C10 121°", "relative_energy_kj_per_mol": 1.45}
{"conformer": "4", "shape": "H17-O1-N2-C3 179°; N2-C3-C4-N5 178°; N5-C6-C7-C8 165°; C6-C7-C8-C9 -66°; C7-C8-C9-C10 117°", "relative_energy_kj_per_mol": 1.49}
{"conformer": "5", "shape": "H17-O1-N2-C3 180°; N2-C3-C4-N5 179°; N5-C6-C7-C8 -55°; C6-C7-C8-C9 177°; C7-C8-C9-C10 -155°", "relative_energy_kj_per_mol": 6.62}

**O/N=C/c1nc(CS)c2ncccc2n1**

{"conformer": "1", "shape": "H16-O1-N2-C3 180°; N2-C3-C4-N5 0°; N5-C6-C7-S8 103°; C6-C7-S8-H20 71°", "relative_energy_kj_per_mol": 0.00}
{"conformer": "2", "shape": "H16-O1-N2-C3 180°; N2-C3-C4-N5 178°; N5-C6-C7-S8 102°; C6-C7-S8-H20 72°", "relative_energy_kj_per_mol": 2.76}
{"conformer": "3", "shape": "H16-O1-N2-C3 180°; N2-C3-C4-N5 179°; N5-C6-C7-S8 87°; C6-C7-S8-H20 -63°", "relative_energy_kj_per_mol": 3.74}

**O/N=C\c1nc(CS)c2ncccc2n1**

{"conformer": "1", "shape": "H16-O1-N2-C3 0°; N2-C3-C4-N5 179°; N5-C6-C7-S8 102°; C6-C7-S8-H20 73°; hydrogen bond O1-H···N15 1.75 Å", "relative_energy_kj_per_mol": 0.00}
{"conformer": "2", "shape": "H16-O1-N2-C3 0°; N2-C3-C4-N5 0°; N5-C6-C7-S8 -101°; C6-C7-S8-H20 -72°; hydrogen bond O1-H···N5 1.77 Å", "relative_energy_kj_per_mol": 2.86}
{"conformer": "3", "shape": "H16-O1-N2-C3 -179°; N2-C3-C4-N5 177°; N5-C6-C7-S8 102°; C6-C7-S8-H20 72°", "relative_energy_kj_per_mol": 19.53}

**O/N=C/c1nc(Cl)nc2ncc(Br)nc12**

{"conformer": "1", "shape": "H16-O1-N2-C3 180°; N2-C3-C4-N5 -1°", "relative_energy_kj_per_mol": 0.00}
{"conformer": "2", "shape": "H16-O1-N2-C3 -180°; N2-C3-C4-N5 180°", "relative_energy_kj_per_mol": 4.47}

**O/N=C\c1nc(Cl)nc2ncc(Br)nc12**

{"conformer": "1", "shape": "H16-O1-N2-C3 0°; N2-C3-C4-N5 0°; hydrogen bond O1-H···N5 1.75 Å", "relative_energy_kj_per_mol": 0.00}
{"conformer": "2", "shape": "H16-O1-N2-C3 179°; N2-C3-C4-N5 119°", "relative_energy_kj_per_mol": 14.17}
{"conformer": "3", "shape": "H16-O1-N2-C3 -180°; N2-C3-C4-N5 -2°", "relative_energy_kj_per_mol": 16.98}

**O/N=C/c1nc(Cl)ns1**

{"conformer": "1", "shape": "H10-O1-N2-C3 -180°; N2-C3-C4-N5 180°", "relative_energy_kj_per_mol": 0.00}
{"conformer": "2", "shape": "H10-O1-N2-C3 180°; N2-C3-C4-N5 -1°", "relative_energy_kj_per_mol": 15.56}